Calculated reaction energies (gas phase, 298.15 K, ±0.6 kcal/mol)

reaction: type | ΔH (kcal/mol)
NC(=O)COCC=O + ClCl = NC(=O)COC(Cl)C=O + Cl: chlorination of a saturated carbon | -30.3
NC(=O)COCS + C = CCOCS + NC=O: exchange of groups with methane | 7.7
NC(=O)COC[N+](=O)[O-] + ClCl = NC(=O)C(Cl)OC[N+](=O)[O-] + Cl: chlorination of a saturated carbon | -27.9
NCCOCC(=O)O + CO = COC(=O)COCCN + O: esterification with methanol | -3.2